Bond dissociation enthalpy by substituent, calculated (gas phase, 298.15 K, ±2 kJ/mol)

substituent,molecule,product,bond dissociation enthalpy (kJ/mol)
acetamido,CC(=O)NCc1ccccc1,CC(=O)N[CH]c1ccccc1 + [H],345.1
benzyl,c1ccc(CCc2ccccc2)cc1,[CH](Cc1ccccc1)c1ccccc1 + [H],374.2
acetoxy,CC(=O)OCc1ccccc1,CC(=O)O[CH]c1ccccc1 + [H],360.7
chloromethyl,ClCCc1ccccc1,ClC[CH]c1ccccc1 + [H],369.9
propynyl,CC#CCc1ccccc1,CC#C[CH]c1ccccc1 + [H],327.5
phenoxy,c1ccc(COc2ccccc2)cc1,[CH](Oc1ccccc1)c1ccccc1 + [H],354.3
cyclobutyl,c1ccc(CC2CCC2)cc1,[CH](c1ccccc1)C1CCC1 + [H],367.3
4-methylphenyl,Cc1ccc(Cc2ccccc2)cc1,Cc1ccc([CH]c2ccccc2)cc1 + [H],346.3
cyclopropyl,c1ccc(CC2CC2)cc1,[CH](c1ccccc1)C1CC1 + [H],359.6
cyanomethyl,N#CCCc1ccccc1,N#CC[CH]c1ccccc1 + [H],373.9
silyl,[SiH3]Cc1ccccc1,[SiH3][CH]c1ccccc1 + [H],369.5
methoxycarbonyl,COC(=O)Cc1ccccc1,COC(=O)[CH]c1ccccc1 + [H],352.3
4-aminophenyl,Nc1ccc(Cc2ccccc2)cc1,Nc1ccc([CH]c2ccccc2)cc1 + [H],343.3
difluoromethyl,FC(F)Cc1ccccc1,FC(F)[CH]c1ccccc1 + [H],383.5
bromo,BrCc1ccccc1,Br[CH]c1ccccc1 + [H],369.0
2-hydroxyethyl,OCCCc1ccccc1,OCC[CH]c1ccccc1 + [H],368.4
dimethylamino,CN(C)Cc1ccccc1,CN(C)[CH]c1ccccc1 + [H],353.3
4-nitrophenyl,O=[N+]([O-])c1ccc(Cc2ccccc2)cc1,O=[N+]([O-])c1ccc([CH]c2ccccc2)cc1 + [H],345.6
trifluoromethoxy,FC(F)(F)OCc1ccccc1,FC(F)(F)O[CH]c1ccccc1 + [H],364.0
mercapto,SCc1ccccc1,S[CH]c1ccccc1 + [H],351.4

substituent,molecule,product,bond dissociation enthalpy (kJ/mol)
benzyl,CC(=O)CC(O)Cc1ccccc1,CC(=O)CC([O])Cc1ccccc1 + [H],454.1
cyclopropyl,CC(=O)CC(O)C1CC1,CC(=O)CC([O])C1CC1 + [H],449.6
2-thienyl,CC(=O)CC(O)c1cccs1,CC(=O)CC([O])c1cccs1 + [H],452.6
tert-butyl,CC(=O)CC(O)C(C)(C)C,CC(=O)CC([O])C(C)(C)C + [H],450.5
silyl,CC(=O)CC(O)[SiH3],CC(=O)CC([O])[SiH3] + [H],412.5
bromo,CC(=O)CC(O)Br,CC(=O)CC([O])Br + [H],451.5
chloromethyl,CC(=O)CC(O)CCl,CC(=O)CC([O])CCl + [H],455.5
phenoxy,CC(=O)CC(O)Oc1ccccc1,CC(=O)CC([O])Oc1ccccc1 + [H],454.8
dihydroxyboryl,CC(=O)CC(O)B(O)O,CC(=O)CC([O])B(O)O + [H],442.0
4-fluorophenyl,CC(=O)CC(O)c1ccc(F)cc1,CC(=O)CC([O])c1ccc(F)cc1 + [H],453.5
allyl,C=CCC(O)CC(C)=O,C=CCC([O])CC(C)=O + [H],452.1
methylsulfonyl,CC(=O)CC(O)S(C)(=O)=O,CC(=O)CC([O])S(C)(=O)=O + [H],462.2
H,CC(=O)CCO,CC(=O)CC[O] + [H],450.6
carboxy,CC(=O)CC(O)C(=O)O,CC(=O)CC([O])C(=O)O + [H],457.0
cyanomethyl,CC(=O)CC(O)CC#N,CC(=O)CC([O])CC#N + [H],456.2
ethynyl,C#CC(O)CC(C)=O,C#CC([O])CC(C)=O + [H],454.7
trifluoromethyl,CC(=O)CC(O)C(F)(F)F,CC(=O)CC([O])C(F)(F)F + [H],458.8
carboxymethyl,CC(=O)CC(O)CC(=O)O,CC(=O)CC([O])CC(=O)O + [H],459.5
fluoromethyl,CC(=O)CC(O)CF,CC(=O)CC([O])CF + [H],453.0
4-methylphenyl,CC(=O)CC(O)c1ccc(C)cc1,CC(=O)CC([O])c1ccc(C)cc1 + [H],453.1

substituent,molecule,product,bond dissociation enthalpy (kJ/mol)
fluoro,O=Cc1ccc(F)[nH]1,O=CC1=CC=C(F)[N]1 + [H],378.1
acetamido,CC(=O)Nc1ccc(C=O)[nH]1,CC(=O)NC1=CC=C(C=O)[N]1 + [H],371.1
aminomethyl,NCc1ccc(C=O)[nH]1,NCC1=CC=C(C=O)[N]1 + [H],407.1
mercapto,O=Cc1ccc(S)[nH]1,O=CC1=CC=C(S)[N]1 + [H],376.9
methoxy,COc1ccc(C=O)[nH]1,COC1=CC=C(C=O)[N]1 + [H],357.1
bromo,O=Cc1ccc(Br)[nH]1,O=CC1=CC=C(Br)[N]1 + [H],394.0
H,O=Cc1ccc[nH]1,O=CC1=CC=C[N]1 + [H],414.8
phenyl,O=Cc1ccc(-c2ccccc2)[nH]1,O=CC1=CC=C(c2ccccc2)[N]1 + [H],385.4
hydroxy,O=Cc1ccc(O)[nH]1,O=CC1=CC=C(O)[N]1 + [H],356.2
carbamoyl,NC(=O)c1ccc(C=O)[nH]1,NC(=O)C1=CC=C(C=O)[N]1 + [H],408.9
benzyl,O=Cc1ccc(Cc2ccccc2)[nH]1,O=CC1=CC=C(Cc2ccccc2)[N]1 + [H],402.1